# Vibrations of c1ccc2c(c1)cnc1nnccc12, C11H7N3 (calculated, isolated molecules, harmonic)

Frequencies (harmonic, cm-1): 92, 104, 213, 243, 252, 395, 414, 423, 454, 507, 526, 550, 575, 631, 637, 731, 743, 751, 769, 829, 858, 865, 887, 903, 958, 982, 988, 1008, 1033, 1056, 1075, 1115, 1142, 1181, 1187, 1236, 1257, 1287, 1334, 1355, 1385, 1430, 1454, 1488, 1504, 1562, 1599, 1622, 1642, 1665, 3140, 3183, 3191, 3196, 3205, 3212, 3215
Zero-point energy: 414 kJ/mol
Entropy at 298.15 K (vibrations below 60 cm^-1 counted as 60): 395.8 J/(mol K)
Rotational constants (GHz): 1.713, 0.561, 0.423